**Bond dissociation enthalpy by substituent (computed, isolated molecules, 298.15 K, ±0.5 kcal/mol)**

substituent: molecule; product; bond dissociation enthalpy (kcal/mol)
hydroxy: O=CCC(=O)CO; O=[C]CC=O + [CH2]O; 82.7
acetyl: CC(=O)CC(=O)CC=O; [CH2]C(C)=O + O=[C]CC=O; 79.1
cyclopropyl: O=CCC(=O)CC1CC1; O=[C]CC=O + [CH2]C1CC1; 81.8
vinyl: C=CCC(=O)CC=O; [CH2]C=C + O=[C]CC=O; 69.1
isopropyl: CC(C)CC(=O)CC=O; [CH2]C(C)C + O=[C]CC=O; 84.8
acetamido: CC(=O)NCC(=O)CC=O; [CH2]NC(C)=O + O=[C]CC=O; 79.1
azido: [N-]=[N+]=NCC(=O)CC=O; [CH2]N=[N+]=[N-] + O=[C]CC=O; 74.7
methylsulfonyl: CS(=O)(=O)CC(=O)CC=O; [CH2]S(C)(=O)=O + O=[C]CC=O; 87.0
sulfooxy: O=CCC(=O)COS(=O)(=O)O; O=[C]CC=O + [CH2]OS(=O)(=O)O; 87.3
bromo: O=CCC(=O)CBr; O=[C]CC=O + [CH2]Br; 82.3
phenyl: O=CCC(=O)Cc1ccccc1; O=[C]CC=O + [CH2]c1ccccc1; 73.0
ethynyl: C#CCC(=O)CC=O; C#C[CH2] + O=[C]CC=O; 72.8
nitro: O=CCC(=O)C[N+](=O)[O-]; O=[C]CC=O + [CH2][N+](=O)[O-]; 80.7
methylthio: CSCC(=O)CC=O; [CH2]SC + O=[C]CC=O; 77.6
methoxycarbonyl: COC(=O)CC(=O)CC=O; [CH2]C(=O)OC + O=[C]CC=O; 80.1
H: CC(=O)CC=O; [CH3] + O=[C]CC=O; 85.0
hydroxymethyl: O=CCC(=O)CCO; O=[C]CC=O + [CH2]CO; 86.8
carbamoyl: NC(=O)CC(=O)CC=O; [CH2]C(N)=O + O=[C]CC=O; 81.5
mercapto: O=CCC(=O)CS; O=[C]CC=O + [CH2]S; 77.4
4-cyanophenyl: N#Cc1ccc(CC(=O)CC=O)cc1; [CH2]c1ccc(C#N)cc1 + O=[C]CC=O; 71.6
amino: NCC(=O)CC=O; [CH2]N + O=[C]CC=O; 78.0
ethyl: CCCC(=O)CC=O; [CH2]CC + O=[C]CC=O; 84.7
tert-butyl: CC(C)(C)CC(=O)CC=O; [CH2]C(C)(C)C + O=[C]CC=O; 84.4
carboxy: O=CCC(=O)CC(=O)O; O=[C]CC=O + [CH2]C(=O)O; 79.8
cyano: N#CCC(=O)CC=O; [CH2]C#N + O=[C]CC=O; 76.0
chloro: O=CCC(=O)CCl; O=[C]CC=O + [CH2]Cl; 81.0
trifluoromethyl: O=CCC(=O)CC(F)(F)F; O=[C]CC=O + [CH2]C(F)(F)F; 84.6
methoxy: COCC(=O)CC=O; [CH2]OC + O=[C]CC=O; 80.7
formyl: O=CCC(=O)CC=O; [CH2]C=O + O=[C]CC=O; 76.7
dimethylamino: CN(C)CC(=O)CC=O; [CH2]N(C)C + O=[C]CC=O; 77.1
aminomethyl: NCCC(=O)CC=O; [CH2]CN + O=[C]CC=O; 86.4
methyl: CCC(=O)CC=O; [CH2]C + O=[C]CC=O; 84.7
benzyl: O=CCC(=O)CCc1ccccc1; O=[C]CC=O + [CH2]Cc1ccccc1; 85.7
acetoxy: CC(=O)OCC(=O)CC=O; [CH2]OC(C)=O + O=[C]CC=O; 82.8
azidocarbonyl: [N-]=[N+]=NC(=O)CC(=O)CC=O; [CH2]C(=O)N=[N+]=[N-] + O=[C]CC=O; 78.7
fluoro: O=CCC(=O)CF; O=[C]CC=O + [CH2]F; 84.2

trifluoromethoxy: COS(=O)(=O)c1cccc(OC(F)(F)F)c1; COS(=O)(=O)c1[c]c(OC(F)(F)F)ccc1 + [H]; 117.0
hydroxy: COS(=O)(=O)c1cccc(O)c1; COS(=O)(=O)c1[c]c(O)ccc1 + [H]; 115.5
trimethylsilyl: COS(=O)(=O)c1cccc([Si](C)(C)C)c1; COS(=O)(=O)c1[c]c([Si](C)(C)C)ccc1 + [H]; 112.6
phenyl: COS(=O)(=O)c1cccc(-c2ccccc2)c1; COS(=O)(=O)c1[c]c(-c2ccccc2)ccc1 + [H]; 114.3
dimethylphosphino: COS(=O)(=O)c1cccc(P(C)C)c1; COS(=O)(=O)c1[c]c(P(C)C)ccc1 + [H]; 113.1
amino: COS(=O)(=O)c1cccc(N)c1; COS(=O)(=O)c1[c]c(N)ccc1 + [H]; 115.3
benzyl: COS(=O)(=O)c1cccc(Cc2ccccc2)c1; COS(=O)(=O)c1[c]c(Cc2ccccc2)ccc1 + [H]; 114.1
dihydroxyboryl: COS(=O)(=O)c1cccc(B(O)O)c1; COS(=O)(=O)c1[c]c(B(O)O)ccc1 + [H]; 112.4
difluoromethyl: COS(=O)(=O)c1cccc(C(F)F)c1; COS(=O)(=O)c1[c]c(C(F)F)ccc1 + [H]; 115.3
methoxycarbonyl: COC(=O)c1cccc(S(=O)(=O)OC)c1; COC(=O)c1[c]c(S(=O)(=O)OC)ccc1 + [H]; 116.0
fluoromethyl: COS(=O)(=O)c1cccc(CF)c1; COS(=O)(=O)c1[c]c(CF)ccc1 + [H]; 114.7
formyl: COS(=O)(=O)c1cccc(C=O)c1; COS(=O)(=O)c1[c]c(C=O)ccc1 + [H]; 115.5
phenoxy: COS(=O)(=O)c1cccc(Oc2ccccc2)c1; COS(=O)(=O)c1[c]c(Oc2ccccc2)ccc1 + [H]; 115.3
carboxymethyl: COS(=O)(=O)c1cccc(CC(=O)O)c1; COS(=O)(=O)c1[c]c(CC(=O)O)ccc1 + [H]; 114.5
acetoxy: COS(=O)(=O)c1cccc(OC(C)=O)c1; COS(=O)(=O)c1[c]c(OC(C)=O)ccc1 + [H]; 115.1
acetyl: COS(=O)(=O)c1cccc(C(C)=O)c1; COS(=O)(=O)c1[c]c(C(C)=O)ccc1 + [H]; 114.0
chloromethyl: COS(=O)(=O)c1cccc(CCl)c1; COS(=O)(=O)c1[c]c(CCl)ccc1 + [H]; 115.1
hydroxymethyl: COS(=O)(=O)c1cccc(CO)c1; COS(=O)(=O)c1[c]c(CO)ccc1 + [H]; 114.6
cyclopropyl: COS(=O)(=O)c1cccc(C2CC2)c1; COS(=O)(=O)c1[c]c(C2CC2)ccc1 + [H]; 113.2
methoxy: COc1cccc(S(=O)(=O)OC)c1; COc1[c]c(S(=O)(=O)OC)ccc1 + [H]; 114.8
ethyl: CCc1cccc(S(=O)(=O)OC)c1; CCc1[c]c(S(=O)(=O)OC)ccc1 + [H]; 114.6
dimethylamino: COS(=O)(=O)c1cccc(N(C)C)c1; COS(=O)(=O)c1[c]c(N(C)C)ccc1 + [H]; 113.3
carbamoyl: COS(=O)(=O)c1cccc(C(N)=O)c1; COS(=O)(=O)c1[c]c(C(N)=O)ccc1 + [H]; 113.0
cyano: COS(=O)(=O)c1cccc(C#N)c1; COS(=O)(=O)c1[c]c(C#N)ccc1 + [H]; 116.8
trifluoromethyl: COS(=O)(=O)c1cccc(C(F)(F)F)c1; COS(=O)(=O)c1[c]c(C(F)(F)F)ccc1 + [H]; 116.0
methoxymethyl: COCc1cccc(S(=O)(=O)OC)c1; COCc1[c]c(S(=O)(=O)OC)ccc1 + [H]; 115.1
mercapto: COS(=O)(=O)c1cccc(S)c1; COS(=O)(=O)c1[c]c(S)ccc1 + [H]; 114.8
aminomethyl: COS(=O)(=O)c1cccc(CN)c1; COS(=O)(=O)c1[c]c(CN)ccc1 + [H]; 114.7
fluoro: COS(=O)(=O)c1cccc(F)c1; COS(=O)(=O)c1[c]c(F)ccc1 + [H]; 117.6
isopropenyl: C=C(C)c1cccc(S(=O)(=O)OC)c1; C=C(C)c1[c]c(S(=O)(=O)OC)ccc1 + [H]; 114.0
vinyl: C=Cc1cccc(S(=O)(=O)OC)c1; C=Cc1[c]c(S(=O)(=O)OC)ccc1 + [H]; 114.1
cyanomethyl: COS(=O)(=O)c1cccc(CC#N)c1; COS(=O)(=O)c1[c]c(CC#N)ccc1 + [H]; 114.0
2-oxopropyl: COS(=O)(=O)c1cccc(CC(C)=O)c1; COS(=O)(=O)c1[c]c(CC(C)=O)ccc1 + [H]; 114.7
propargyl: C#CCc1cccc(S(=O)(=O)OC)c1; C#CCc1[c]c(S(=O)(=O)OC)ccc1 + [H]; 114.6
methylsulfonyl: COS(=O)(=O)c1cccc(S(C)(=O)=O)c1; COS(=O)(=O)c1[c]c(S(C)(=O)=O)ccc1 + [H]; 115.7
4-aminophenyl: COS(=O)(=O)c1cccc(-c2ccc(N)cc2)c1; COS(=O)(=O)c1[c]c(-c2ccc(N)cc2)ccc1 + [H]; 114.1
oxiranyl: COS(=O)(=O)c1cccc(C2CO2)c1; COS(=O)(=O)c1[c]c(C2CO2)ccc1 + [H]; 115.0
cyclobutyl: COS(=O)(=O)c1cccc(C2CCC2)c1; COS(=O)(=O)c1[c]c(C2CCC2)ccc1 + [H]; 114.0
4-methylphenyl: COS(=O)(=O)c1cccc(-c2ccc(C)cc2)c1; COS(=O)(=O)c1[c]c(-c2ccc(C)cc2)ccc1 + [H]; 114.5
isopropyl: COS(=O)(=O)c1cccc(C(C)C)c1; COS(=O)(=O)c1[c]c(C(C)C)ccc1 + [H]; 113.9